Computed geometry (gas phase, Å, at the energy minimum)

21
C7H12O2
H -2.334 1.356 -1.790
C 0.662 -0.052 0.732
O 0.562 1.267 -2.812
C -0.867 -0.054 0.875
H 0.952 0.795 0.102
C -1.555 -0.096 -0.463
H -0.923 1.964 -0.873
C 1.306 0.129 2.100
H 1.043 -0.702 2.757
H -1.179 0.856 1.395
H 2.234 -1.323 -0.034
O -2.196 -1.047 -0.850
H 0.722 -1.476 -0.923
C -0.463 0.700 -2.529
C 1.150 -1.334 0.070
H -1.191 -0.919 1.454
C -1.355 1.105 -1.379
H -0.809 -0.181 -3.096
H 0.875 -2.201 0.673
H 0.976 1.053 2.575
H 2.391 0.159 2.016

Structure: CC(C)CC(=O)CC=O

27
C11H9NO5S
H 2.996 -3.598 0.302
O -1.940 2.191 3.042
H -0.609 4.116 1.488
H 2.597 -4.657 -1.898
H -0.426 -1.753 -2.747
H 0.879 -3.726 -3.418
C 2.024 -3.790 -1.602
N -2.564 2.356 -0.370
C -1.240 0.309 -1.046
C -0.750 1.230 0.952
C 1.515 -2.080 0.020
O 0.355 1.259 3.253
C -1.561 1.350 -0.141
H 1.687 -1.619 0.982
C 0.546 -1.554 -0.837
O 0.062 0.169 0.763
C 2.249 -3.195 -0.366
O -2.530 3.360 0.327
O -3.368 2.135 -1.263
C 1.058 -3.267 -2.457
C 0.322 -2.155 -2.079
H -1.707 0.127 -1.996
C -0.232 -0.388 -0.447
S -0.618 2.020 2.537
H 1.051 3.452 1.727
C 0.065 3.595 2.159
H 0.138 4.113 3.114

Structure: CS(=O)(=O)c1oc(-c2ccccc2)cc1[N+](=O)[O-]

50
C15H27N5O3
C -1.767 0.995 -0.695
H -2.200 3.696 -0.770
C -1.160 3.903 -1.019
C 1.456 -1.940 1.946
C -0.754 -2.038 0.782
H -2.371 1.564 -1.402
O 3.085 0.142 0.186
N 2.601 2.596 -2.292
H -0.100 1.495 -1.917
H -0.365 2.951 0.741
H 1.157 0.666 1.934
H -2.997 -0.586 -1.419
H -1.438 -3.296 -1.519
C -0.200 2.932 -0.341
N 2.892 1.127 -3.751
H -1.031 -2.926 1.362
H -2.749 -2.221 0.088
H 0.217 -3.900 -1.727
H -0.027 -0.469 3.825
C 2.135 1.056 -0.336
H -0.945 4.926 -0.715
N -1.560 -1.754 3.405
C 0.362 0.270 1.296
O -1.909 -1.494 4.744
C -2.020 -0.497 -0.941
H -2.698 -2.029 4.858
H -0.537 0.833 1.557
H 0.666 -0.406 -0.730
C 0.130 -1.199 1.725
H -1.056 3.851 -2.104
H -0.736 -4.390 -0.307
H 2.273 1.972 0.235
H 3.092 0.720 -4.649
C -2.065 -1.398 0.301
H 1.258 -2.952 2.303
H 3.062 -0.643 -0.370
C -0.511 -1.109 3.087
N 2.635 0.404 -2.674
H 0.813 3.294 -0.514
H -2.149 1.264 0.295
H 2.063 -1.419 2.686
C 2.457 1.357 -1.767
C -0.323 1.488 -0.843
C 0.697 0.538 -0.182
N 2.878 2.429 -3.562
C -0.517 -3.569 -0.997
H 2.023 -2.010 1.026
O 0.048 -2.475 -0.312
H -1.297 -0.888 -1.662
H -2.516 -0.861 1.137

Structure: CC[C@@H]1CCC[C@@H](OC)[C@](C)(/C=N/O)C[C@@H]1[C@@H](O)c1nn[nH]n1

50
C15H27N5O3
O -1.738 -2.701 -0.336
H -3.882 0.685 -3.555
H 3.553 1.362 2.909
H -0.042 -0.977 -3.279
C 1.240 0.719 1.512
H 0.241 -2.449 2.700
C -0.568 3.068 -0.936
N -0.329 3.660 -2.125
H 0.739 -2.144 -2.205
H 0.460 3.191 0.911
C -0.626 -0.798 -1.210
C 0.841 -1.850 2.009
C 2.700 0.437 1.146
C -2.310 -3.331 0.785
C -0.197 -1.626 -2.418
H -0.955 -2.362 -2.672
H 0.421 0.943 -1.835
H -3.349 3.260 -2.071
H 1.638 3.381 -1.417
N -2.374 3.365 -1.839
H 4.648 0.263 2.076
H -0.696 1.080 0.692
H -1.554 -3.810 1.415
H 1.322 -1.975 -0.085
H 1.255 1.609 2.153
C 0.450 0.285 -0.964
C -0.813 -1.687 0.029
N -1.862 2.867 -0.727
H -2.533 0.241 -0.621
H 3.343 -0.380 3.064
C 0.526 2.617 -0.019
H -1.288 -1.079 0.810
H 2.782 -0.519 0.626
C 3.610 0.416 2.369
O 1.782 2.858 -0.621
H -2.868 -2.613 1.396
N -2.381 0.044 -2.650
C 0.629 -0.382 2.399
C 0.334 1.127 0.321
H 0.446 -3.346 0.516
H -2.991 -4.092 0.415
N -1.498 3.834 -2.695
H 3.044 1.201 0.451
H 1.881 -2.125 2.202
H 1.040 -0.268 3.405
C -1.952 -0.126 -1.465
O -3.614 0.748 -2.636
H 1.432 -0.184 -1.007
C 0.503 -2.258 0.573
H -0.439 -0.178 2.506

Structure: CC[C@@H]1CCC[C@H](OC)[C@@](C)(/C=N/O)C[C@@H]1[C@@H](O)c1nn[nH]n1